Distorted molecules, computed positions (Å) and forces (eV/Å, ±0.009). Atoms in the order of the SMILES, hydrogens last

# COP(OC)OC[SiH3]

Energy above the relaxed shape: 0.541 eV

C1: at (-2.825, 0.155, 0.410); force (-0.027, 0.003, 0.004)
O2: at (-1.697, 0.018, 1.270); force (-0.008, -0.014, 0.002)
P3: at (-0.445, 1.005, 0.987); force (-0.029, 0.036, -0.058)
O4: at (0.551, 0.460, 2.115); force (0.137, -0.232, 0.140)
C5: at (0.765, -0.943, 2.314); force (2.848, -0.095, 2.013)
O6: at (0.078, 0.239, -0.369); force (-0.007, -0.008, 0.007)
C7: at (1.155, 0.885, -1.071); force (0.016, 0.012, -0.006)
Si8: at (1.519, -0.144, -2.601); force (0.002, 0.003, 0.007)
H9: at (-3.055, 1.207, 0.229); force (0.005, -0.003, 0.008)
H10: at (-2.637, -0.339, -0.542); force (0.009, -0.006, -0.005)
H11: at (-3.669, -0.315, 0.907); force (0.018, 0.005, -0.003)
H12: at (1.820, -1.055, 3.071); force (-3.277, 0.303, -2.348)
H13: at (0.937, -1.441, 1.362); force (0.174, 0.003, 0.090)
H14: at (-0.097, -1.384, 2.806); force (0.145, 0.007, 0.151)
H15: at (2.042, 0.947, -0.432); force (0.003, -0.005, 0.005)
H16: at (0.877, 1.910, -1.336); force (-0.002, -0.008, -0.003)
H17: at (0.319, -0.212, -3.453); force (-0.005, 0.002, -0.001)
H18: at (2.624, 0.488, -3.350); force (-0.004, -0.001, 0.000)
H19: at (1.915, -1.504, -2.192); force (0.001, -0.001, -0.004)

Bond to hydrogen, length, relaxed length, force on H away from its neighbour:
C1–H9 1.092 1.092 -0.005
C1–H10 1.089 1.089 0.009
C1–H11 1.086 1.086 -0.018
C5–H12 1.303 1.086 -4.042
C5–H13 1.088 1.088 -0.053
C5–H14 1.086 1.086 -0.050
C7–H15 1.095 1.095 0.005
C7–H16 1.095 1.095 -0.006
Si8–H17 1.473 1.473 0.005
Si8–H18 1.477 1.477 -0.003
Si8–H19 1.474 1.474 0.000

# COC(=O)CCCBr

Energy above the relaxed shape: 6.605 eV

C1: at (0.359, -2.609, 1.775); force (5.945, 9.334, 0.395)
O2: at (-0.421, -1.416, 1.522); force (-1.051, 3.380, -2.159)
C3: at (0.072, -0.260, 0.748); force (11.753, -10.768, 0.525)
O4: at (1.382, -0.346, 0.268); force (-6.805, 0.637, 3.343)
C5: at (-0.840, 0.501, 0.206); force (-0.671, 10.263, 0.607)
C6: at (-0.062, 1.691, -0.717); force (-4.981, 2.400, 11.143)
C7: at (0.278, 1.348, -1.904); force (-1.136, -0.895, -7.782)
Br8: at (-1.172, 0.686, -3.081); force (-1.173, 0.394, -0.376)
H9: at (1.230, -1.961, 2.460); force (-1.594, -2.815, -1.419)
H10: at (-0.201, -3.080, 2.395); force (-3.272, -4.046, 3.185)
H11: at (0.880, -2.840, 0.918); force (0.584, -1.656, -1.727)
H12: at (-1.207, 1.170, 1.122); force (0.405, -1.029, -1.522)
H13: at (-1.696, 0.096, -0.089); force (-3.234, -1.874, -1.871)
H14: at (0.735, 2.141, -0.070); force (-0.481, -0.701, -0.653)
H15: at (-0.857, 2.409, -0.737); force (-0.348, 0.997, 0.065)
H16: at (0.619, 0.469, -1.947); force (4.118, -6.329, 0.077)
H17: at (0.773, 1.927, -2.549); force (1.940, 2.707, -1.829)

Bond to hydrogen, length, relaxed length, force on H away from its neighbour:
C1–H9 1.284 1.087 -3.260
C1–H10 0.959 1.084 5.956
C1–H11 1.029 1.086 2.105
C5–H12 1.192 1.091 -1.872
C5–H13 0.992 1.090 4.113
C6–H14 1.121 1.092 -1.000
C6–H15 1.071 1.090 0.925
C7–H16 0.944 1.084 7.379
C7–H17 0.998 1.085 3.714

# C=C/C=C(/C(=O)C#N)c1ccco1

Energy above the relaxed shape: 0.332 eV

C1: at (-1.971, 0.747, 2.719); force (0.032, -0.032, 0.040)
C2: at (-1.068, 0.294, 1.835); force (0.003, 0.002, -0.087)
C3: at (-1.100, 0.748, 0.464); force (-0.064, 0.063, 0.003)
C4: at (-0.280, 0.423, -0.573); force (0.038, -0.264, 0.402)
C5: at (-0.532, 1.102, -1.860); force (0.077, -0.047, -0.051)
O6: at (0.118, 0.968, -2.872); force (-0.030, 0.012, 0.019)
C7: at (-1.684, 2.035, -1.906); force (0.091, -0.074, 0.038)
N8: at (-2.570, 2.772, -2.002); force (-0.073, 0.059, -0.009)
C9: at (0.826, -0.518, -0.547); force (0.682, -0.719, 0.216)
C10: at (1.823, -0.809, -1.435); force (0.197, -0.182, 0.028)
C11: at (2.612, -1.836, -0.836); force (0.707, -0.151, -0.698)
C12: at (2.041, -2.099, 0.364); force (3.495, -2.340, -0.970)
O13: at (1.041, -1.373, 0.544); force (-5.409, 3.834, 1.188)
H14: at (-1.954, 0.425, 3.750); force (-0.006, 0.001, -0.006)
H15: at (-2.740, 1.448, 2.426); force (-0.007, 0.009, -0.015)
H16: at (-0.308, -0.406, 2.141); force (0.046, -0.037, -0.001)
H17: at (-1.888, 1.462, 0.249); force (0.005, -0.009, 0.006)
H18: at (1.966, -0.347, -2.392); force (0.019, -0.012, -0.008)
H19: at (3.484, -2.312, -1.245); force (0.002, 0.026, -0.055)
H20: at (2.268, -2.786, 1.157); force (0.200, -0.137, -0.041)

Bond to hydrogen, length, relaxed length, force on H away from its neighbour:
C1–H14 1.080 1.080 -0.006
C1–H15 1.081 1.081 0.015
C2–H16 1.078 1.078 0.056
C3–H17 1.085 1.085 -0.011
C10–H18 1.072 1.072 0.005
C11–H19 1.074 1.074 0.011
C12–H20 1.073 1.073 0.100

# C[Si](C)(C)[C@@H]1COC(=O)[C@H]1C#N

Energy above the relaxed shape: 5.139 eV

C1: at (-2.167, -0.970, -0.289); force (-0.891, -1.971, -0.378)
Si2: at (-0.350, -1.028, -0.084); force (1.085, -0.863, 0.324)
C3: at (0.058, -1.479, 1.644); force (1.810, 7.022, 2.477)
C4: at (0.615, -2.357, -1.042); force (1.185, 12.518, -3.508)
C5: at (0.315, 0.692, -0.571); force (1.236, -2.897, 0.349)
C6: at (1.945, 0.776, -0.468); force (-4.535, 2.508, -6.459)
O7: at (2.099, 2.244, -0.430); force (2.650, -1.032, 0.053)
C8: at (1.086, 2.900, 0.164); force (-0.696, -6.480, -1.755)
O9: at (0.999, 4.026, 0.310); force (-0.131, 4.721, 1.002)
C10: at (0.069, 1.724, 0.366); force (-4.356, 6.277, 5.135)
C11: at (-1.410, 2.553, 0.336); force (10.339, -5.060, 1.012)
N12: at (-2.438, 2.868, 0.106); force (-7.671, 2.663, -1.442)
H13: at (-2.577, -2.028, 0.006); force (0.537, 1.839, -0.950)
H14: at (-2.383, -0.688, -1.348); force (-0.321, -0.441, 0.834)
H15: at (-2.662, -0.282, 0.390); force (0.114, 0.268, -0.052)
H16: at (-0.417, -0.569, 2.450); force (1.069, -2.751, -2.119)
H17: at (-0.084, -2.370, 2.059); force (-1.572, -3.824, 1.333)
H18: at (1.176, -1.376, 1.914); force (-1.240, 0.253, -0.849)
H19: at (0.271, -3.182, -1.042); force (-3.861, -11.134, 0.877)
H20: at (1.658, -2.202, -1.084); force (1.080, -0.276, 0.367)
H21: at (0.266, -2.043, -2.136); force (0.852, -0.386, 1.511)
H22: at (-0.074, 0.879, -1.582); force (0.479, 0.401, 0.258)
H23: at (2.032, 0.479, -1.623); force (1.570, 0.289, 2.911)
H24: at (2.304, 0.229, 0.323); force (1.399, -0.957, 1.544)
H25: at (0.164, 1.585, 1.550); force (-0.134, -0.687, -2.472)

Bond to hydrogen, length, relaxed length, force on H away from its neighbour:
C1–H13 1.172 1.091 -2.086
C1–H14 1.117 1.091 -0.840
C1–H15 1.086 1.090 0.085
C3–H16 1.305 1.090 -3.616
C3–H17 0.993 1.092 4.213
C3–H18 1.155 1.092 -1.376
C4–H19 0.894 1.091 11.762
C4–H20 1.055 1.092 1.012
C4–H21 1.190 1.092 -1.740
C5–H22 1.099 1.095 -0.339
C6–H23 1.196 1.085 -2.769
C6–H24 1.027 1.092 2.189
C10–H25 1.196 1.095 -2.378